**Enthalpies of isomers (calculated, gas phase, 298.15 K)**

C11H16F3N3O (±1.2 kJ/mol)

isomer: relative enthalpy (kJ/mol)
N#CN[C@]12NCCCC[C@@H]1CC[C@H]2OC(F)(F)F: 15.7
N#CN[C@]12NCCCC[C@@H]1CC[C@@H]2OC(F)(F)F: 12.8
N#CN[C@]12NCCCC[C@H]1CC[C@H]2OC(F)(F)F: 13.3
N#CN[C@]12NCCCC[C@H]1CC[C@@H]2OC(F)(F)F: 0.0

C16H28N4O (±4 kJ/mol)

C[C@H]1CN(C(=O)N[C@H]2NCC[C@@H]3CCNC[C@H]32)[C@H]2CC[C@@H]12: 0.0
C#C[C@]1(C[C@H](CC)C[C@H]2CCNC2)O[C@]2(NC)NCN[C@@H]21: 310.6
CNc1cc([C@H](C)N2CC[C@@H](C(C)(C)C)C[C@@H]2O)cnn1: 81.3

C5H12N2O2 (±0.8 kJ/mol)

CO/C(CO)=N/CCN: 0.0
CO/C(CO)=N\CCN: 15.6

C10H9N3O (±1 kJ/mol)

N#Cc1ccc([C@H]2C(=O)N[C@H]2N)cc1: 1.4
N#Cc1ccc([C@H]2C(=O)N[C@@H]2N)cc1: 0.0